# Tautomers (computed, isolated molecules, 298.15 K, ±1.5 to 3 kJ/mol)

tautomer A: tautomer B, ΔH (A to B) (kJ/mol), ΔG (A to B) (kJ/mol)
OB(O)N(C(O)=C1N=NN=N1)C1(O)CCCNC1: O=C(c1nn[nH]n1)N(B(O)O)C1(O)CCCNC1, -53.4, -54.2
O=C(c1nnn[nH]1)N(B(O)O)C1(O)CCCNC1: O=C(c1nn[nH]n1)N(B(O)O)C1(O)CCCNC1, 17.3, 17.6
C=C(O)n1cnnn1: CC(=O)n1cnnn1, -75.2, -77.2
OC1=CC(Cc2ccccc2)CN1S: O=C1CC(Cc2ccccc2)CN1S, -92.4, -95.1